Heats of reaction, calculated (isolated molecules, 298.15 K, ±3 kJ/mol):

reaction	reaction enthalpy (kJ/mol)	ΔG (kJ/mol)
O=C(Cc1ccccc1)NCCc1ccccc1 + nitric acid, O[N+](=O)[O-] ⇌ O=C(Cc1ccccc1[N+](=O)[O-])NCCc1ccccc1 + water, O	-116	-108
O=C(Cc1ccccc1)NCCc1ccccc1 + chlorine, ClCl ⇌ O=C(Cc1ccc(Cl)cc1)NCCc1ccccc1 + hydrogen chloride, Cl	-124	-120
O=C(Cc1ccccc1)NCCc1ccccc1 + chlorine, ClCl ⇌ O=C(Cc1ccccc1)NCCc1ccc(Cl)cc1 + hydrogen chloride, Cl	-124	-121
O=C(Cc1ccccc1)NCCc1ccccc1 + chlorine, ClCl ⇌ O=C(Cc1ccccc1)NC(Cl)Cc1ccccc1 + hydrogen chloride, Cl	-129	-127
O=C(Cc1ccccc1)NCCc1ccccc1 + water, O ⇌ NCCc1ccccc1 + carboxymethylbenzene, O=C(O)Cc1ccccc1	42	30
O=C(Cc1ccccc1)NCCc1ccccc1 + methane, C ⇌ ethylbenzene, CCc1ccccc1 + CNC(=O)Cc1ccccc1	31	11
O=C(Cc1ccccc1)NCCc1ccccc1 + chlorine, ClCl ⇌ O=C(Cc1ccccc1)NCC(Cl)c1ccccc1 + hydrogen chloride, Cl	-125	-122
O=C(Cc1ccccc1)NCCc1ccccc1 + nitric acid, O[N+](=O)[O-] ⇌ O=C(Cc1cccc([N+](=O)[O-])c1)NCCc1ccccc1 + water, O	-131	-121
O=C(Cc1ccccc1)NCCl + chlorine, ClCl ⇌ O=C(Cc1ccccc1Cl)NCCl + hydrogen chloride, Cl	-123	-120
O=C(Cc1ccccc1)NCCl + chlorine, ClCl ⇌ O=C(Cc1ccc(Cl)cc1)NCCl + hydrogen chloride, Cl	-121	-118
O=C(Cc1ccccc1)NCCl + water, O ⇌ NCCl + carboxymethylbenzene, O=C(O)Cc1ccccc1	15	8
O=C(Cc1ccccc1)NCCl + chlorine, ClCl ⇌ O=C(NCCl)C(Cl)c1ccccc1 + hydrogen chloride, Cl	-110	-107
O=C(Cc1ccccc1)NCCl + chlorine, ClCl ⇌ O=C(Cc1ccccc1)NC(Cl)Cl + hydrogen chloride, Cl	-109	-106
O=C(Cc1ccccc1)NCCl + methane, C ⇌ ethylbenzene, CCc1ccccc1 + O=CNCCl	45	34
O=C(Cc1ccccc1)NCCl + methane, C ⇌ CC(=O)NCCl + toluene, Cc1ccccc1	19	6
O=C(Cc1ccccc1)NCCl + nitric acid, O[N+](=O)[O-] ⇌ O=C(Cc1cccc([N+](=O)[O-])c1)NCCl + water, O	-122	-115
O=C(Cc1ccccc1)NCS + methane, C ⇌ ethylbenzene, CCc1ccccc1 + O=CNCS	42	31
O=C(Cc1ccccc1)NCS + chlorine, ClCl ⇌ O=C(Cc1ccccc1)NC(S)Cl + hydrogen chloride, Cl	-111	-109
O=C(Cc1ccccc1)NCS + chlorine, ClCl ⇌ O=C(Cc1ccccc1Cl)NCS + hydrogen chloride, Cl	-123	-119
O=C(Cc1ccccc1)NCS + chlorine, ClCl ⇌ O=C(NCS)C(Cl)c1ccccc1 + hydrogen chloride, Cl	-111	-108
O=C(Cc1ccccc1)NCS + nitric acid, O[N+](=O)[O-] ⇌ O=C(Cc1ccc([N+](=O)[O-])cc1)NCS + water, O	-122	-115
O=C(Cc1ccccc1)NCS + water, O ⇌ NCS + carboxymethylbenzene, O=C(O)Cc1ccccc1	31	23
O=C(Cc1ccccc1)NCS + nitric acid, O[N+](=O)[O-] ⇌ O=C(Cc1ccccc1[N+](=O)[O-])NCS + water, O	-118	-109
O=C(Cc1ccccc1)NCS + chlorine, ClCl ⇌ O=C(Cc1ccc(Cl)cc1)NCS + hydrogen chloride, Cl	-121	-118
O=C(Cc1ccccc1)NCc1ccccc1 + nitric acid, O[N+](=O)[O-] ⇌ O=C(Cc1ccccc1)NCc1ccccc1[N+](=O)[O-] + water, O	-128	-116
O=C(Cc1ccccc1)NCc1ccccc1 + methane, C ⇌ ethylbenzene, CCc1ccccc1 + O=CNCc1ccccc1	41	28
O=C(Cc1ccccc1)NCc1ccccc1 + chlorine, ClCl ⇌ O=C(Cc1cccc(Cl)c1)NCc1ccccc1 + hydrogen chloride, Cl	-121	-117
O=C(Cc1ccccc1)NCc1ccccc1 + nitric acid, O[N+](=O)[O-] ⇌ O=C(Cc1ccccc1)NCc1ccc([N+](=O)[O-])cc1 + water, O	-129	-122
O=C(Cc1ccccc1)NCc1ccccc1 + water, O ⇌ aminomethylbenzene, NCc1ccccc1 + carboxymethylbenzene, O=C(O)Cc1ccccc1	36	25
O=C(Cc1ccccc1)NCc1ccccc1 + chlorine, ClCl ⇌ O=C(NCc1ccccc1)C(Cl)c1ccccc1 + hydrogen chloride, Cl	-114	-110
O=C(Cc1ccccc1)NCc1ccccc1 + chlorine, ClCl ⇌ O=C(Cc1ccccc1)NC(Cl)c1ccccc1 + hydrogen chloride, Cl	-125	-123
O=C(Cc1ccccc1)NCc1ccccc1 + methane, C ⇌ CC(=O)NCc1ccccc1 + toluene, Cc1ccccc1	15	-3
O=C(Cc1cccs1)NC[SiH3] + nitric acid, O[N+](=O)[O-] ⇌ O=C(Cc1cc([N+](=O)[O-])cs1)NC[SiH3] + water, O	-118	-111
O=C(Cc1cccs1)NC[SiH3] + chlorine, ClCl ⇌ O=C(NC[SiH3])C(Cl)c1cccs1 + hydrogen chloride, Cl	-110	-107
O=C(Cc1cccs1)NC[SiH3] + chlorine, ClCl ⇌ O=C(Cc1sccc1Cl)NC[SiH3] + hydrogen chloride, Cl	-119	-115
O=C(Cc1cccs1)NC[SiH3] + methane, C ⇌ 2-ethylthiophene, CCc1cccs1 + O=CNC[SiH3]	40	29
O=C(Cc1cccs1)NC[SiH3] + nitric acid, O[N+](=O)[O-] ⇌ O=C(Cc1sccc1[N+](=O)[O-])NC[SiH3] + water, O	-126	-116
O=C(Cc1cccs1)NC[SiH3] + water, O ⇌ NC[SiH3] + 2-carboxymethylthiophene, O=C(O)Cc1cccs1	38	31
O=C(Cc1cccs1)NC[SiH3] + chlorine, ClCl ⇌ O=C(Cc1cc(Cl)cs1)NC[SiH3] + hydrogen chloride, Cl	-115	-112
O=C(Cc1cccs1)NC[SiH3] + methane, C ⇌ CC(=O)NC[SiH3] + 2-methylthiophene, Cc1cccs1	14	-1
O=C(O)CC(=O)NCCO + methane, C ⇌ CC(=O)NCCO + acetic acid, CC(=O)O	9	-6
O=C(O)CC(=O)NCCO + methane, C ⇌ propionic acid, CCC(=O)O + O=CNCCO	35	23
O=C(O)CC(=O)NCCO ⇌ CC(=O)NCCO + carbon dioxide, O=C=O	-29	-77
O=C(O)CC(=O)NCCO + chlorine, ClCl ⇌ O=C(O)CC(=O)NC(Cl)CO + hydrogen chloride, Cl	-129	-128
O=C(O)CC(=O)NCCO + methylamine, CN ⇌ CNC(=O)CC(=O)NCCO + water, O	-35	-31
O=C(O)CC(=O)NCCO + methanol, CO ⇌ COC(=O)CC(=O)NCCO + water, O	-23	-17
O=C(O)CC(=O)NCCO ⇌ O=CCNC(=O)CC(=O)O + hydrogen, [H][H]	81	42
O=C(O)CC(=O)NCCO + water, O ⇌ ethanolamine, NCCO + malonic acid, O=C(O)CC(=O)O	39	32